# Computed reaction thermochemistry (isolated molecules, 298.15 K, ±0.02 eV)

reaction                           heat of reaction (eV)  Gibbs energy of reaction (eV)
C=CCPCO + ClCl = C=CCPC(O)Cl + Cl  -1.427                 -1.405
C=CCPCO + C = C=CC + CPCO          0.114                  0.008
C=CCPCS + O = OCCCPCS              -0.284                 0.188
C=CCPCS + Br = SCPCCCBr            -0.615                 -0.155